Computed bond lengths and angles (gas phase, atoms numbered as in the SMILES, hydrogens last)

C[Si](C)(CCc1nnno1)CS(=O)(=O)N[C@@]12CCCS[C@H]1CC2:

{"bond": "C1-Si2", "length_angstrom": 1.857}
{"bond": "Si2-C3", "length_angstrom": 1.861}
{"bond": "Si2-C4", "length_angstrom": 1.888}
{"bond": "C4-C5", "length_angstrom": 1.538}
{"bond": "C5-C6", "length_angstrom": 1.486}
{"bond": "C6:N7", "length_angstrom": 1.299}
{"bond": "N7:N8", "length_angstrom": 1.376}
{"bond": "N8:N9", "length_angstrom": 1.248}
{"bond": "N9:O10", "length_angstrom": 1.426}
{"bond": "Si2-C11", "length_angstrom": 1.901}
{"bond": "C11-S12", "length_angstrom": 1.762}
{"bond": "S12=O13", "length_angstrom": 1.431}
{"bond": "S12=O14", "length_angstrom": 1.434}
{"bond": "S12-N15", "length_angstrom": 1.619}
{"bond": "N15-C16", "length_angstrom": 1.462}
{"bond": "C16-C17", "length_angstrom": 1.515}
{"bond": "C17-C18", "length_angstrom": 1.538}
{"bond": "C18-C19", "length_angstrom": 1.534}
{"bond": "C19-S20", "length_angstrom": 1.828}
{"bond": "S20-C21", "length_angstrom": 1.794}
{"bond": "C21-C22", "length_angstrom": 1.537}
{"bond": "C22-C23", "length_angstrom": 1.558}
{"bond": "O10:C6", "length_angstrom": 1.327}
{"bond": "C21-C16", "length_angstrom": 1.538}
{"bond": "C23-C16", "length_angstrom": 1.548}

{"angle": "C1-Si2-C3", "value_degrees": 112.2}
{"angle": "C1-Si2-C4", "value_degrees": 108.7}
{"angle": "C1-Si2-C11", "value_degrees": 110.7}
{"angle": "C3-Si2-C4", "value_degrees": 109.5}
{"angle": "C3-Si2-C11", "value_degrees": 109.1}
{"angle": "C4-Si2-C11", "value_degrees": 106.4}
{"angle": "Si2-C4-C5", "value_degrees": 116.6}
{"angle": "C4-C5-C6", "value_degrees": 111.7}
{"angle": "C5-C6-N7", "value_degrees": 127.5}
{"angle": "C5-C6-O10", "value_degrees": 119.8}
{"angle": "N7-C6-O10", "value_degrees": 112.6}
{"angle": "C6-N7-N8", "value_degrees": 104.2}
{"angle": "N7-N8-N9", "value_degrees": 112.3}
{"angle": "N8-N9-O10", "value_degrees": 106.8}

C[Si](C)(CCl)[C@@H]1C[C@@H]1[N+](=O)[O-]:

{"bond": "C1-Si2", "length_angstrom": 1.858}
{"bond": "Si2-C3", "length_angstrom": 1.862}
{"bond": "Si2-C4", "length_angstrom": 1.891}
{"bond": "C4-Cl5", "length_angstrom": 1.797}
{"bond": "Si2-C6", "length_angstrom": 1.877}
{"bond": "C6-C7", "length_angstrom": 1.508}
{"bond": "C7-C8", "length_angstrom": 1.494}
{"bond": "C8-N9", "length_angstrom": 1.463}
{"bond": "N9=O10", "length_angstrom": 1.219}
{"bond": "N9-O11", "length_angstrom": 1.225}
{"bond": "C8-C6", "length_angstrom": 1.505}

{"angle": "C1-Si2-C3", "value_degrees": 113.4}
{"angle": "C1-Si2-C4", "value_degrees": 107.9}
{"angle": "C1-Si2-C6", "value_degrees": 113.1}
{"angle": "C3-Si2-C4", "value_degrees": 105.7}
{"angle": "C3-Si2-C6", "value_degrees": 112.9}
{"angle": "C4-Si2-C6", "value_degrees": 102.8}
{"angle": "Si2-C4-Cl5", "value_degrees": 111.0}
{"angle": "Si2-C6-C7", "value_degrees": 122.8}
{"angle": "Si2-C6-C8", "value_degrees": 127.0}
{"angle": "C7-C6-C8", "value_degrees": 59.4}
{"angle": "C6-C7-C8", "value_degrees": 60.2}
{"angle": "C7-C8-N9", "value_degrees": 117.3}
{"angle": "C7-C8-C6", "value_degrees": 60.4}
{"angle": "N9-C8-C6", "value_degrees": 118.7}

C[Si](C)(CCl)[C@@H]1C[C@H]1[N+](=O)[O-]:

{"bond": "C1-Si2", "length_angstrom": 1.858}
{"bond": "Si2-C3", "length_angstrom": 1.864}
{"bond": "Si2-C4", "length_angstrom": 1.884}
{"bond": "C4-Cl5", "length_angstrom": 1.798}
{"bond": "Si2-C6", "length_angstrom": 1.865}
{"bond": "C6-C7", "length_angstrom": 1.510}
{"bond": "C7-C8", "length_angstrom": 1.492}
{"bond": "C8-N9", "length_angstrom": 1.468}
{"bond": "N9=O10", "length_angstrom": 1.222}
{"bond": "N9-O11", "length_angstrom": 1.222}
{"bond": "C8-C6", "length_angstrom": 1.506}

{"angle": "C1-Si2-C3", "value_degrees": 111.7}
{"angle": "C1-Si2-C4", "value_degrees": 109.5}
{"angle": "C1-Si2-C6", "value_degrees": 110.7}
{"angle": "C3-Si2-C4", "value_degrees": 107.2}
{"angle": "C3-Si2-C6", "value_degrees": 108.3}
{"angle": "C4-Si2-C6", "value_degrees": 109.3}
{"angle": "Si2-C4-Cl5", "value_degrees": 111.2}
{"angle": "Si2-C6-C7", "value_degrees": 124.5}
{"angle": "Si2-C6-C8", "value_degrees": 122.2}
{"angle": "C7-C6-C8", "value_degrees": 59.3}
{"angle": "C6-C7-C8", "value_degrees": 60.2}
{"angle": "C7-C8-N9", "value_degrees": 116.9}
{"angle": "C7-C8-C6", "value_degrees": 60.5}
{"angle": "N9-C8-C6", "value_degrees": 116.8}

C[Si](C)(CCl)[C@@H]1CN[C@@H](/C=N\[C@@H]2CCc3[nH]cnc32)C1:

{"bond": "C1-Si2", "length_angstrom": 1.863}
{"bond": "Si2-C3", "length_angstrom": 1.871}
{"bond": "Si2-C4", "length_angstrom": 1.888}
{"bond": "C4-Cl5", "length_angstrom": 1.798}
{"bond": "Si2-C6", "length_angstrom": 1.867}
{"bond": "C6-C7", "length_angstrom": 1.548}
{"bond": "C7-N8", "length_angstrom": 1.462}
{"bond": "N8-C9", "length_angstrom": 1.458}
{"bond": "C9-C10", "length_angstrom": 1.509}
{"bond": "C10=N11", "length_angstrom": 1.271}
{"bond": "N11-C12", "length_angstrom": 1.466}
{"bond": "C12-C13", "length_angstrom": 1.553}
{"bond": "C13-C14", "length_angstrom": 1.559}
{"bond": "C14-C15", "length_angstrom": 1.489}
{"bond": "C15:N16", "length_angstrom": 1.371}
{"bond": "N16:C17", "length_angstrom": 1.370}
{"bond": "C17:N18", "length_angstrom": 1.315}
{"bond": "N18:C19", "length_angstrom": 1.375}
{"bond": "C9-C20", "length_angstrom": 1.557}
{"bond": "C20-C6", "length_angstrom": 1.548}
{"bond": "C19-C12", "length_angstrom": 1.496}
{"bond": "C19:C15", "length_angstrom": 1.354}

{"angle": "C1-Si2-C3", "value_degrees": 110.5}
{"angle": "C1-Si2-C4", "value_degrees": 109.1}
{"angle": "C1-Si2-C6", "value_degrees": 111.4}
{"angle": "C3-Si2-C4", "value_degrees": 106.9}
{"angle": "C3-Si2-C6", "value_degrees": 110.5}
{"angle": "C4-Si2-C6", "value_degrees": 108.2}
{"angle": "Si2-C4-Cl5", "value_degrees": 110.2}
{"angle": "Si2-C6-C7", "value_degrees": 114.8}
{"angle": "Si2-C6-C20", "value_degrees": 114.4}
{"angle": "C7-C6-C20", "value_degrees": 103.4}
{"angle": "C6-C7-N8", "value_degrees": 106.6}
{"angle": "C7-N8-C9", "value_degrees": 103.2}
{"angle": "N8-C9-C10", "value_degrees": 118.1}
{"angle": "N8-C9-C20", "value_degrees": 106.7}

C[Si](C)(CCl)[C@@H]1S[C@@H](CC(=O)C2NCCN2)C[C@@H]2CCS[C@H]21:

{"bond": "C1-Si2", "length_angstrom": 1.860}
{"bond": "Si2-C3", "length_angstrom": 1.859}
{"bond": "Si2-C4", "length_angstrom": 1.888}
{"bond": "C4-Cl5", "length_angstrom": 1.800}
{"bond": "Si2-C6", "length_angstrom": 1.906}
{"bond": "C6-S7", "length_angstrom": 1.818}
{"bond": "S7-C8", "length_angstrom": 1.819}
{"bond": "C8-C9", "length_angstrom": 1.524}
{"bond": "C9-C10", "length_angstrom": 1.509}
{"bond": "C10=O11", "length_angstrom": 1.212}
{"bond": "C10-C12", "length_angstrom": 1.534}
{"bond": "C12-N13", "length_angstrom": 1.459}
{"bond": "N13-C14", "length_angstrom": 1.469}
{"bond": "C14-C15", "length_angstrom": 1.526}
{"bond": "C15-N16", "length_angstrom": 1.469}
{"bond": "C8-C17", "length_angstrom": 1.531}
{"bond": "C17-C18", "length_angstrom": 1.520}
{"bond": "C18-C19", "length_angstrom": 1.521}
{"bond": "C19-C20", "length_angstrom": 1.528}
{"bond": "C20-S21", "length_angstrom": 1.830}
{"bond": "S21-C22", "length_angstrom": 1.831}
{"bond": "C22-C6", "length_angstrom": 1.526}
{"bond": "N16-C12", "length_angstrom": 1.473}
{"bond": "C22-C18", "length_angstrom": 1.526}

{"angle": "C1-Si2-C3", "value_degrees": 112.5}
{"angle": "C1-Si2-C4", "value_degrees": 108.1}
{"angle": "C1-Si2-C6", "value_degrees": 110.4}
{"angle": "C3-Si2-C4", "value_degrees": 109.4}
{"angle": "C3-Si2-C6", "value_degrees": 109.2}
{"angle": "C4-Si2-C6", "value_degrees": 107.1}
{"angle": "Si2-C4-Cl5", "value_degrees": 109.0}
{"angle": "Si2-C6-S7", "value_degrees": 106.8}
{"angle": "Si2-C6-C22", "value_degrees": 114.3}
{"angle": "S7-C6-C22", "value_degrees": 108.4}
{"angle": "C6-S7-C8", "value_degrees": 102.0}
{"angle": "S7-C8-C9", "value_degrees": 111.1}
{"angle": "S7-C8-C17", "value_degrees": 111.5}
{"angle": "C9-C8-C17", "value_degrees": 113.9}

C[Si](C)(CCl)c1cccc(B(O)O)c1NC(=O)c1nnon1:

{"bond": "C1-Si2", "length_angstrom": 1.864}
{"bond": "Si2-C3", "length_angstrom": 1.865}
{"bond": "Si2-C4", "length_angstrom": 1.894}
{"bond": "C4-Cl5", "length_angstrom": 1.798}
{"bond": "Si2-C6", "length_angstrom": 1.875}
{"bond": "C6:C7", "length_angstrom": 1.400}
{"bond": "C7:C8", "length_angstrom": 1.389}
{"bond": "C8:C9", "length_angstrom": 1.388}
{"bond": "C9:C10", "length_angstrom": 1.399}
{"bond": "C10-B11", "length_angstrom": 1.570}
{"bond": "B11-O12", "length_angstrom": 1.368}
{"bond": "B11-O13", "length_angstrom": 1.364}
{"bond": "C10:C14", "length_angstrom": 1.398}
{"bond": "C14-N15", "length_angstrom": 1.428}
{"bond": "N15-C16", "length_angstrom": 1.350}
{"bond": "C16=O17", "length_angstrom": 1.213}
{"bond": "C16-C18", "length_angstrom": 1.496}
{"bond": "C18:N19", "length_angstrom": 1.381}
{"bond": "N19:N20", "length_angstrom": 1.250}
{"bond": "N20:O21", "length_angstrom": 1.408}
{"bond": "O21:N22", "length_angstrom": 1.347}
{"bond": "C14:C6", "length_angstrom": 1.400}
{"bond": "N22:C18", "length_angstrom": 1.299}

{"angle": "C1-Si2-C3", "value_degrees": 111.1}
{"angle": "C1-Si2-C4", "value_degrees": 107.2}
{"angle": "C1-Si2-C6", "value_degrees": 109.2}
{"angle": "C3-Si2-C4", "value_degrees": 106.7}
{"angle": "C3-Si2-C6", "value_degrees": 109.9}
{"angle": "C4-Si2-C6", "value_degrees": 112.8}
{"angle": "Si2-C4-Cl5", "value_degrees": 112.0}
{"angle": "Si2-C6-C7", "value_degrees": 119.5}
{"angle": "Si2-C6-C14", "value_degrees": 123.0}
{"angle": "C7-C6-C14", "value_degrees": 117.3}
{"angle": "C6-C7-C8", "value_degrees": 121.2}
{"angle": "C7-C8-C9", "value_degrees": 119.7}
{"angle": "C8-C9-C10", "value_degrees": 121.4}
{"angle": "C9-C10-B11", "value_degrees": 118.2}